Computed proton affinities (gas phase, 298.15 K, ±2 kJ/mol):

NCCCCCP(=O)(O)O:

ion formed: atom, proton affinity (kJ/mol)
- [NH3+]CCCCCP(=O)(O)O: N, 983.6

NCCCCC[N+](=O)[O-]:

- [NH3+]CCCCC[N+](=O)[O-]: N, 949.6

NCCCCN[N+](=O)[O-]:

- [NH3+]CCCCN[N+](=O)[O-]: N, 930.2

O=C(CCCCCl)OO:

- OOC(=[OH+])CCCCCl: O, 813.4